Geometry (calculated, gas phase, Å, at the energy minimum)

19
C8H7N3O
C 1.20 1.44 -0.97
O 0.88 2.49 -0.47
C -0.96 0.97 1.12
N 0.35 -3.16 -0.94
N 0.64 0.23 -0.62
C -0.78 -1.34 0.52
H 2.06 0.56 -2.76
C -0.18 -2.38 -0.26
H 2.41 2.28 -2.49
H -0.66 2.00 1.00
C -1.76 -1.62 1.46
C -2.29 -0.57 2.18
C 2.29 1.32 -2.01
N -1.90 0.70 2.02
C -0.35 -0.02 0.33
H 3.22 1.05 -1.52
H 0.98 -0.58 -1.12
H -3.06 -0.74 2.92
H -2.09 -2.63 1.62

Structure: CC(=O)Nc1cnccc1C#N

21
C8H8N2O3
O 0.57 -2.71 1.20
H 0.37 -0.74 -1.26
H 0.84 -4.17 -0.87
H -0.42 2.90 -2.76
O 0.10 0.77 -2.31
C -0.78 2.35 0.83
C -0.24 -0.08 1.93
C 0.61 -2.29 0.07
H -1.00 3.32 0.43
N 0.30 -0.99 -0.28
H 0.52 -2.85 -2.03
C 1.04 -3.13 -1.11
C -0.09 0.06 0.54
H -1.22 2.88 2.87
N -0.63 0.91 2.73
H -0.04 -1.03 2.39
O -0.53 2.84 -1.81
C -0.90 2.10 2.19
C -0.37 1.32 -0.02
H 2.11 -3.01 -1.26
C -0.24 1.58 -1.47

Structure: CC(=O)Nc1cnccc1C(=O)O

23
C9H10N2O2
H 3.31 0.60 3.10
C -0.17 1.02 -1.55
N 1.02 -0.02 0.89
H -0.31 2.28 -3.24
C 3.09 0.34 2.07
H -1.88 1.93 -2.48
O 0.94 1.47 -1.30
H -0.50 -1.84 2.16
N -2.12 -1.94 0.88
C -0.81 -0.01 -0.68
C -0.93 -1.46 1.24
C -0.92 1.51 -2.76
C -2.67 -1.49 -0.25
H 3.84 -0.38 1.75
O 1.36 -1.08 2.89
H 3.16 1.22 1.44
H 1.42 0.64 0.24
H -2.56 -0.20 -1.94
C 1.74 -0.33 2.02
H -3.63 -1.90 -0.51
H -1.09 0.70 -3.46
C -0.22 -0.50 0.50
C -2.06 -0.53 -1.04

Structure: CC(=O)Nc1cnccc1C(C)=O

20
C8H8N2O2
C -0.88 1.15 -0.45
N 0.65 2.33 1.55
O 1.93 -1.58 1.33
C -1.72 0.61 -1.53
H 1.99 -3.72 -0.06
O -1.69 -0.53 -1.95
C -1.05 2.49 -0.11
H -2.43 1.34 -1.96
H -0.34 -1.25 -0.86
H -0.38 4.08 1.18
C 1.03 -3.22 -0.17
C 0.83 1.05 1.24
H -1.79 3.09 -0.63
C 1.15 -1.84 0.43
H 0.74 -3.20 -1.21
H 0.29 -3.79 0.39
C -0.27 3.04 0.89
H 1.58 0.51 1.78
N 0.27 -0.94 -0.11
C 0.09 0.40 0.23

Structure: CC(=O)Nc1cnccc1C=O

23
C8H11N3O
C -1.06 1.69 -1.72
H -2.53 3.23 -1.41
N 0.17 -0.61 0.84
C -0.11 -1.24 2.02
H 1.04 -0.81 0.38
H 2.56 -0.77 -1.91
N -2.21 2.17 0.32
H 0.54 -2.91 3.16
C -1.52 1.19 0.90
H 0.23 -1.21 -1.95
C -0.58 0.41 0.23
H 1.77 -1.66 2.94
C 0.59 -0.18 -1.95
H 2.32 0.74 -1.35
C -1.97 2.42 -0.97
H -1.73 0.99 1.94
H 1.39 -2.75 1.61
C 0.97 -2.21 2.45
N 1.94 -0.20 -1.35
C -0.35 0.66 -1.13
H -0.92 1.93 -2.77
O -1.11 -1.05 2.68
H 0.58 0.18 -2.98

Structure: CC(=O)Nc1cnccc1CN

26
C10H13NO2
H 1.07 -1.48 2.63
H 2.45 -2.30 0.66
O -2.23 0.05 0.91
H -2.53 -2.59 -0.57
C 0.32 2.97 -1.39
H 3.11 -0.69 0.41
H 2.30 -1.51 -0.92
H 0.16 -1.45 0.34
C -0.64 1.97 -1.56
C -3.12 -1.67 -0.52
H -1.51 2.13 -2.18
C -2.23 -0.54 -0.13
N 1.40 2.81 -0.63
C 0.68 0.55 -0.12
C 2.28 -1.34 0.16
O -1.36 -0.25 -1.15
H -3.91 -1.78 0.22
H -0.04 -0.13 2.43
C 1.56 1.64 -0.02
H 2.44 1.54 0.59
H -3.54 -1.49 -1.51
C 0.91 -0.54 2.12
C 0.95 -0.74 0.60
H 0.20 3.93 -1.88
C -0.44 0.76 -0.92
H 1.70 0.15 2.43

Structure: CC(=O)Oc1ccncc1C(C)C